Geometry and vibrations of C[C@@H]1CN[C@@H]2CC[C@H](S(=O)(=O)Nc3ccnnc3)C[C@@]2(C)[C@@H]1S, C15H24N4O2S2, computed (gas phase, Å, at the energy minimum):

47
C[C@@H]1CN[C@@H]2CC[C@H](S(=O)(=O)Nc3ccnnc3)C[C@@]2(C)[C@@H]1S C15H24N4O2S2
C -2.9380 4.2627 2.0439
H 0.0403 -1.6822 -2.4898
H -0.7461 3.1335 2.7193
C 0.5387 1.9203 -0.1603
N -4.0929 4.8002 1.6865
H -3.6527 0.9858 1.7041
N -1.4292 2.4357 2.4682
H 0.6469 2.7862 0.4947
C 0.4653 -2.1822 -1.6110
H -1.5757 1.5613 0.0493
N -5.1032 4.0133 1.3101
C 2.4419 -3.8637 -1.2068
H 1.4982 -3.3558 -3.0305
H 0.3432 -2.3458 1.1745
H 2.6123 1.7822 -0.7121
C 0.6337 -1.0691 -0.5464
H 3.1863 -4.4088 -1.7872
H 1.1545 -0.8435 1.5590
C -0.6382 1.0510 0.2890
H 1.2465 0.2681 -2.0912
H -2.1672 4.9684 2.3312
C 1.8503 1.1481 -0.2597
H 2.4169 -1.2218 -3.3997
C 1.6687 -0.0801 -1.1368
H 2.9601 -3.4140 -0.3625
C -2.6861 2.8832 2.0676
C 1.7743 -2.8318 -2.1115
S -0.7473 0.9791 2.0809
H -1.0804 -0.1138 -1.4117
H -0.2629 -3.9955 -0.2044
H 3.7384 -2.1603 -2.7208
H 2.2048 0.8686 0.7328
H -1.4403 -0.9464 0.0860
O -1.6764 -0.0453 2.4260
C 2.7664 -1.7219 -2.4921
H 2.0375 -2.1185 0.7542
H 1.7336 -4.5942 -0.8204
H -5.7719 2.1143 1.0141
C -3.7325 2.0616 1.6930
C -0.6995 -0.3177 -0.4054
S -0.8411 -3.4002 -1.2517
H 3.3944 -1.0589 -0.6567
C -4.9146 2.6975 1.3203
H 0.2854 2.3079 -1.1504
C 1.0721 -1.6233 0.8078
O 0.5421 1.0515 2.6899
N 2.9433 -0.6854 -1.4834

Vibrational wavenumbers, cm⁻¹: 20, 25, 40, 71, 74, 95, 116, 145, 158, 164, 174, 224, 227, 247, 256, 279, 286, 293, 302, 312, 321, 326, 340, 358, 386, 400, 406, 437, 449, 462, 484, 516, 525, 535, 552, 577, 634, 658, 671, 683, 686, 720, 746, 759, 807, 843, 847, 865, 873, 874, 899, 917, 921, 923, 936, 958, 967, 983, 997, 1005, 1014, 1016, 1022, 1065, 1079, 1094, 1119, 1123, 1127, 1141, 1162, 1174, 1186, 1193, 1200, 1213, 1219, 1261, 1274, 1285, 1292, 1296, 1310, 1321, 1323, 1325, 1346, 1351, 1362, 1374, 1378, 1386, 1390, 1395, 1408, 1418, 1424, 1430, 1462, 1477, 1483, 1489, 1492, 1494, 1500, 1503, 1512, 1521, 1536, 1607, 1626, 2715, 2961, 3000, 3016, 3021, 3030, 3036, 3042, 3048, 3060, 3065, 3082, 3083, 3110, 3110, 3114, 3128, 3145, 3163, 3165, 3195, 3228, 3514, 3601
Zero-point energy: 1032 kJ/mol
Entropy at 298.15 K (vibrations below 60 cm^-1 counted as 60): 635.0 J/(mol K)
Rotational constants (GHz): 0.491, 0.119, 0.111